Conformers of CC(C)(C)COC(=O)[C@@H](N)Cc1ccccc1 (calculated, isolated molecules, atoms numbered as in the SMILES, hydrogens last, ±0.4 kJ/mol)

conformer: shape | ΔE (kJ/mol)
1: C1-C2-C5-O6 61°; C2-C5-O6-C7 -177°; C5-O6-C7-O8 -1°; O6-C7-C9-N10 178°; C7-C9-N10-H30 -56° | 0.00
2: C1-C2-C5-O6 61°; C2-C5-O6-C7 -178°; C5-O6-C7-O8 -4°; O6-C7-C9-N10 133°; C7-C9-N10-H30 51° | 2.60
3: C1-C2-C5-O6 177°; C2-C5-O6-C7 106°; C5-O6-C7-O8 -2°; O6-C7-C9-N10 -71°; C7-C9-N10-H30 58° | 6.71
4: C1-C2-C5-O6 -63°; C2-C5-O6-C7 105°; C5-O6-C7-O8 1°; O6-C7-C9-N10 152°; C7-C9-N10-H30 44° | 7.49
5: C1-C2-C5-O6 64°; C2-C5-O6-C7 -103°; C5-O6-C7-O8 -2°; O6-C7-C9-N10 163°; C7-C9-N10-H30 -73° | 8.30